## Conformers of C[Si](C)(C)C[C@@H](O)c1nnn([Si](C)(C)[C@@H](F)S(N)(=O)=O)n1 (computed, isolated molecules, atoms numbered as in the SMILES, hydrogens last, from a machine-learned potential, ±0.4 kJ/mol)

conformer,shape,relative energy (kJ/mol)
1,C1-Si2-C5-C6 70°; Si2-C5-C6-O7 -54°; C5-C6-O7-H34 164°; C5-C6-C8-N9 41°; N10-N11-Si12-C13 41°; hydrogen bond N18-H···N10 2.20 Å,0.00
2,C1-Si2-C5-C6 83°; Si2-C5-C6-O7 -50°; C5-C6-O7-H34 160°; C5-C6-C8-N9 47°; N10-N11-Si12-C13 18°,3.79
3,C1-Si2-C5-C6 160°; Si2-C5-C6-O7 56°; C5-C6-O7-H34 159°; C5-C6-C8-N9 46°; N10-N11-Si12-C13 -119°; hydrogen bond N18-H···N10 2.02 Å,4.35
4,C1-Si2-C5-C6 52°; Si2-C5-C6-O7 -65°; C5-C6-O7-H34 152°; C5-C6-C8-N9 61°; N10-N11-Si12-C13 3°,7.11
5,C1-Si2-C5-C6 60°; Si2-C5-C6-O7 172°; C5-C6-O7-H34 168°; C5-C6-C8-N9 -46°; N10-N11-Si12-C13 50°,9.84